# Conformers of C#CC[C@H]1CC[C@H](Cl)C1=O, calculated (gas phase, atoms numbered as in the SMILES, hydrogens last, ±0.004 eV)

conformer: shape; energy above the lowest (eV)
1: C2-C3-C4-C5 -52°; 0.000
2: C2-C3-C4-C5 -56°; 0.004
3: C2-C3-C4-C5 64°; 0.018
4: C2-C3-C4-C5 66°; 0.022
5: C2-C3-C4-C5 164°; 0.129